# Deprotonation enthalpies (computed, gas phase, 298.15 K, ±1.9 kJ/mol)

## CC(=O)CC=CC=CN

ion formed           atom  deprotonation enthalpy (kJ/mol)
CC(=O)[CH-]C=CC=CN   C     1466
CC(=O)CC=CC=C[NH-]   N     1481
[CH2-]C(=O)CC=CC=CN  C     1514

## CC(=O)OCCCl

ion formed        atom  deprotonation enthalpy (kJ/mol)
[CH2-]C(=O)OCCCl  C     1527

## NCC(CO)CCCl

ion formed      atom  deprotonation enthalpy (kJ/mol)
NCC(C[O-])CCCl  O     1530

## NC(N)C(=O)OCBr

ion formed          atom  deprotonation enthalpy (kJ/mol)
N[C-](N)C(=O)OCBr   C     1507
[NH-]C(N)C(=O)OCBr  N     1573